Computed conformers (gas phase, atoms numbered as in the SMILES, hydrogens last, ±0.4 kJ/mol)

**O=C(C[C@@H]1CCSC1)[C@@H]1Cc2[nH]nnc2S1**

conformer	shape	ΔE (kJ/mol)
1	O1-C2-C3-C4 40°; C2-C3-C4-C5 173°; O1-C2-C9-C10 -114°	0.00
2	O1-C2-C3-C4 28°; C2-C3-C4-C5 -173°; O1-C2-C9-C10 10°	2.44
3	O1-C2-C3-C4 24°; C2-C3-C4-C5 -175°; O1-C2-C9-C10 10°	2.45
4	O1-C2-C3-C4 29°; C2-C3-C4-C5 -177°; O1-C2-C9-C10 8°	2.45
5	O1-C2-C3-C4 2°; C2-C3-C4-C5 -71°; O1-C2-C9-C10 12°	4.61

**O=C(C[C@@H]1CCSC1)[C@H]1Cc2[nH]nnc2S1**

conformer	shape	ΔE (kJ/mol)
1	O1-C2-C3-C4 -28°; C2-C3-C4-C5 -67°; O1-C2-C9-C10 -9°	0.00
2	O1-C2-C3-C4 11°; C2-C3-C4-C5 -172°; O1-C2-C9-C10 -5°	3.85
3	O1-C2-C3-C4 15°; C2-C3-C4-C5 -176°; O1-C2-C9-C10 -5°	6.01
4	O1-C2-C3-C4 -56°; C2-C3-C4-C5 -173°; O1-C2-C9-C10 -3°	7.26
5	O1-C2-C3-C4 -50°; C2-C3-C4-C5 -173°; O1-C2-C9-C10 -4°	7.45

**O=C1NC(=O)[C@@H](c2cccs2)[C@H]1F**

conformer	shape	ΔE (kJ/mol)
1	C4-C6-C7-C8 35°	0.00
2	C4-C6-C7-C8 -124°	0.63

**C=CCC(CC=O)CC=O**

conformer	shape	ΔE (kJ/mol)
1	C1-C2-C3-C4 -118°; C2-C3-C4-C5 58°; C3-C4-C5-C6 63°; C4-C5-C6-O7 5°; C3-C4-C8-C9 74°	0.00
2	C1-C2-C3-C4 114°; C2-C3-C4-C5 -61°; C3-C4-C5-C6 -166°; C4-C5-C6-O7 1°; C3-C4-C8-C9 67°	2.64
3	C1-C2-C3-C4 117°; C2-C3-C4-C5 -179°; C3-C4-C5-C6 -170°; C4-C5-C6-O7 -109°; C3-C4-C8-C9 88°	3.71
4	C1-C2-C3-C4 113°; C2-C3-C4-C5 -59°; C3-C4-C5-C6 -66°; C4-C5-C6-O7 -7°; C3-C4-C8-C9 68°	4.99
5	C1-C2-C3-C4 -117°; C2-C3-C4-C5 64°; C3-C4-C5-C6 179°; C4-C5-C6-O7 104°; C3-C4-C8-C9 -151°	5.82

**O=[N+]([O-])[C@@H]1C[C@H](C2CC2)CO1**

conformer	shape	ΔE (kJ/mol)
1	O1-N2-C4-C5 88°; C5-C6-C7-C8 157°	0.00
2	O1-N2-C4-C5 89°; C5-C6-C7-C8 28°	4.19
3	O1-N2-C4-C5 91°; C5-C6-C7-C8 -71°	4.27